Bonds broken and formed, computed (gas phase, 298.15 K, bond dissociation enthalpies in kJ/mol, machine-learned potential, ±2 kJ/mol)

C=Cc1cccnc1[N+](=O)[O-] + hydrogen bromide (Br) → C=Cc1cccnc1Br + O=[NH+][O-]
Broken: C-N in C=Cc1cccnc1[N+](=O)[O-] 262, Br-H in hydrogen bromide (Br) 365
Formed: C-Br in C=Cc1cccnc1Br 318, N-H in O=[NH+][O-] 294
ΔH = 627 - 612 = 15 kJ/mol

CC(=O)NCC(=O)N(C)C + methane (C) → CCN(C)C(=O)CNC(C)=O + hydrogen ([H][H])
Broken: C-H in CC(=O)NCC(=O)N(C)C 388, C-H in methane (C) 438
Formed: C-C in CCN(C)C(=O)CNC(C)=O 345, H-H in hydrogen ([H][H]) 435
ΔH = 826 - 780 = 46 kJ/mol

COC(=O)COC(=O)C(N)Cl + chlorine (ClCl) → hydrogen chloride (Cl) + COC(=O)COC(=O)C(N)(Cl)Cl
Broken: H-C in COC(=O)COC(=O)C(N)Cl 352, Cl-Cl in chlorine (ClCl) 242
Formed: H-Cl in hydrogen chloride (Cl) 431, C-Cl in COC(=O)COC(=O)C(N)(Cl)Cl 261
ΔH = 594 - 692 = -98 kJ/mol

CC(C)(C)c1cccnc1-c1ccccc1 + ammonia (N) → methylamine (CN) + CC(C)c1cccnc1-c1ccccc1
Broken: C-C in CC(C)(C)c1cccnc1-c1ccccc1 303, N-H in ammonia (N) 449
Formed: C-N in methylamine (CN) 352, C-H in CC(C)c1cccnc1-c1ccccc1 369
ΔH = 752 - 721 = 31 kJ/mol